Calculated bond dissociation enthalpy by substituent (gas phase, 298.15 K, ±0.5 kcal/mol):

substituent: molecule; product; bond dissociation enthalpy (kcal/mol)
methylthio: CSC(C)CS; CS[C](C)CS + [H]; 90.6
acetamido: CC(=O)NC(C)CS; C[C](CS)NC(C)=O + [H]; 92.4
tert-butyl: CC(CS)C(C)(C)C; C[C](CS)C(C)(C)C + [H]; 94.9
ethyl: CCC(C)CS; CC[C](C)CS + [H]; 95.2
bromo: CC(Br)CS; C[C](Br)CS + [H]; 95.8

cyclopropyl: CC(C)(C)CNC(=O)CC1CC1; [CH2]C(C)(C)C + [NH]C(=O)CC1CC1; 98.1
amino: CC(C)(C)CNC(=O)CN; [CH2]C(C)(C)C + [NH]C(=O)CN; 99.0
methylthio: CSCC(=O)NCC(C)(C)C; CSCC([NH])=O + [CH2]C(C)(C)C; 99.4
bromo: CC(C)(C)CNC(=O)CBr; [CH2]C(C)(C)C + [NH]C(=O)CBr; 100.3
phosphono: CC(C)(C)CNC(=O)CP(=O)(O)O; [CH2]C(C)(C)C + [NH]C(=O)CP(=O)(O)O; 102.3